**Reaction enthalpies from bond strengths, calculated (isolated molecules, 298.15 K, bond dissociation enthalpies in kcal/mol, machine-learned potential, ±0.4 kcal/mol)**

CNCN + hydrogen ([H][H]) → 2 methylamine (CN): ΔH -10.1 kcal/mol
  broken: C-N in CNCN 78.0, H-H in hydrogen ([H][H]) 104.1
  formed: C-H in methylamine (CN) 92.7, N-H in methylamine (CN) 99.5

CNCOC + bromine (BrBr) → COCBr + CNBr: ΔH 11.1 kcal/mol
  broken: C-N in CNCOC 83.9, Br-Br in bromine (BrBr) 46.0
  formed: C-Br in COCBr 69.3, N-Br in CNBr 49.5